**Bonds broken and formed, computed (isolated molecules, 298.15 K, bond dissociation enthalpies in kJ/mol, from a machine-learned potential, ±3 kJ/mol)**

CC(C)c1ccc2ccc(C#N)nc2c1 + ClCl -> Cl + CC(C)c1ccc2c(Cl)cc(C#N)nc2c1; broken H-C in CC(C)c1ccc2ccc(C#N)nc2c1 473, Cl-Cl in ClCl 242; formed H-Cl in Cl 431, C-Cl in CC(C)c1ccc2c(Cl)cc(C#N)nc2c1 404; ΔH 715 - 835 = -120 kJ/mol

CC(C)c1ccc2ccc(C(C)C)nc2c1 + N -> CN + CCc1ccc2ccc(C(C)C)cc2n1; broken C-C in CC(C)c1ccc2ccc(C(C)C)nc2c1 319, N-H in N 449; formed C-N in CN 352, C-H in CCc1ccc2ccc(C(C)C)cc2n1 363; ΔH 768 - 715 = 53 kJ/mol

CC(C)c1ccc2ccc(C(N)=O)cc2n1 + Cl -> CC(C)c1ccc2ccc(Cl)cc2n1 + NC=O; broken C-C in CC(C)c1ccc2ccc(C(N)=O)cc2n1 422, Cl-H in Cl 431; formed C-Cl in CC(C)c1ccc2ccc(Cl)cc2n1 405, C-H in NC=O 393; ΔH 853 - 798 = 55 kJ/mol